Computed enthalpies of homolysis (gas phase, 298.15 K, some bonds left out, ±2 kJ/mol):

CC(=O)NCOC(=O)C(N)C(C)C

| bond | radicals formed | enthalpy of homolysis (kJ/mol) |
| --- | --- | --- |
| N-H | CC(=O)[N]COC(=O)C(N)C(C)C + hydrogen atom ([H]) | 465.4 |
| C-H | [CH2]C(C)C(N)C(=O)OCNC(C)=O + hydrogen atom ([H]) | 426.4 |
| N-H | CC(=O)NCOC(=O)C([NH])C(C)C + hydrogen atom ([H]) | 421.9 |
| C-O | CC(=O)NC[O] + CC(C)C(N)[C]=O | 420.0 |
| C-N | CC([NH])=O + [CH2]OC(=O)C(N)C(C)C | 414.3 |
| C-H | [CH2]C(=O)NCOC(=O)C(N)C(C)C + hydrogen atom ([H]) | 411.6 |
| C-H | CC(=O)N[CH]OC(=O)C(N)C(C)C + hydrogen atom ([H]) | 411.3 |
| C-H | C[C](C)C(N)C(=O)OCNC(C)=O + hydrogen atom ([H]) | 410.9 |
| C-N | acetyl radical (C[C]=O) + CC(C)C(N)C(=O)OC[NH] | 410.4 |
| C-C | C[CH]C(N)C(=O)OCNC(C)=O + methyl radical ([CH3]) | 373.6 |
| C-C | methyl radical ([CH3]) + CC(C)C(N)C(=O)OCN[C]=O | 373.2 |
| C-C | CC(=O)NCO[C]=O + CC(C)[CH]N | 366.0 |
| C-N | CC(=O)NCOC(=O)[CH]C(C)C + amino radical ([NH2]) | 335.6 |
| C-H | CC(=O)NCOC(=O)[C](N)C(C)C + hydrogen atom ([H]) | 331.5 |
| C-C | CC(=O)NCOC(=O)[CH]N + isopropyl radical (C[CH]C) | 286.3 |

NCCC(N)CBr

| bond | radicals formed | enthalpy of homolysis (kJ/mol) |
| --- | --- | --- |
| N-H | [NH]C(CBr)CCN + hydrogen atom ([H]) | 419.8 |
| N-H | [NH]CCC(N)CBr + hydrogen atom ([H]) | 415.8 |
| C-H | NC[CH]C(N)CBr + hydrogen atom ([H]) | 414.7 |
| C-H | NCCC(N)[CH]Br + hydrogen atom ([H]) | 412.6 |
| C-H | N[CH]CC(N)CBr + hydrogen atom ([H]) | 379.7 |
| C-N | amino radical ([NH2]) + [CH2]CC(N)CBr | 355.8 |
| C-C | N[CH]CCN + [CH2]Br | 350.4 |
| C-H | NCC[C](N)CBr + hydrogen atom ([H]) | 350.4 |
| C-N | NCC[CH]CBr + amino radical ([NH2]) | 347.4 |
| C-C | [CH2]N + [CH2]C(N)CBr | 345.1 |
| C-C | [CH2]CN + N[CH]CBr | 323.1 |
| C-Br | [CH2]C(N)CCN + bromine atom ([Br]) | 300.2 |

C#CCC(=O)N(C)CNC(C)=O

| bond | radicals formed | enthalpy of homolysis (kJ/mol) |
| --- | --- | --- |
| C-H | [C]#CCC(=O)N(C)CNC(C)=O + hydrogen atom ([H]) | 559.4 |
| C-C | [C]#C + [CH2]C(=O)N(C)CNC(C)=O | 502.1 |
| N-H | C#CCC(=O)N(C)C[N]C(C)=O + hydrogen atom ([H]) | 461.7 |
| C-H | C#CCC(=O)N(C)CNC([CH2])=O + hydrogen atom ([H]) | 415.7 |
| C-N | C#CCC(=O)N(C)C[NH] + acetyl radical (C[C]=O) | 414.5 |
| C-H | C#CCC(=O)N(C)[CH]NC(C)=O + hydrogen atom ([H]) | 396.0 |
| C-N | C#CC[C]=O + C[N]CNC(C)=O | 395.0 |
| C-H | C#CCC(=O)N([CH2])CNC(C)=O + hydrogen atom ([H]) | 391.7 |
| C-N | C#CCC(=O)N([CH2])C + CC([NH])=O | 390.8 |
| C-N | C#CCC(=O)[N]CNC(C)=O + methyl radical ([CH3]) | 384.9 |
| C-C | C#CCC(=O)N(C)CN[C]=O + methyl radical ([CH3]) | 373.5 |
| C-N | C#CCC(=O)[N]C + [CH2]NC(C)=O | 367.9 |
| C-H | C#C[CH]C(=O)N(C)CNC(C)=O + hydrogen atom ([H]) | 365.3 |
| C-C | C#C[CH2] + CC(=O)NCN(C)[C]=O | 311.7 |

CC(=O)CC=CCc1ccccc1

| bond | radicals formed | enthalpy of homolysis (kJ/mol) |
| --- | --- | --- |
| C-H | CC(=O)CC=CCc1[c]cccc1 + hydrogen atom ([H]) | 472.1 |
| C-H | CC(=O)CC=CCc1cc[c]cc1 + hydrogen atom ([H]) | 471.3 |
| C-H | CC(=O)CC=CCc1c[c]ccc1 + hydrogen atom ([H]) | 470.5 |
| C-H | CC(=O)C[C]=CCc1ccccc1 + hydrogen atom ([H]) | 454.8 |
| C-H | CC(=O)CC=[C]Cc1ccccc1 + hydrogen atom ([H]) | 454.3 |
| C-H | [CH2]C(=O)CC=CCc1ccccc1 + hydrogen atom ([H]) | 402.8 |
| C-C | [CH2]C(C)=O + [CH]=CCc1ccccc1 | 399.8 |
| C-C | [CH]=CCC(C)=O + benzyl radical ([CH2]c1ccccc1) | 372.9 |
| C-C | [CH2]C=CCC(C)=O + phenyl radical ([c]1ccccc1) | 369.9 |
| C-C | methyl radical ([CH3]) + O=[C]CC=CCc1ccccc1 | 352.6 |
| C-H | CC(=O)CC=C[CH]c1ccccc1 + hydrogen atom ([H]) | 340.2 |
| C-H | CC(=O)[CH]C=CCc1ccccc1 + hydrogen atom ([H]) | 334.9 |
| C-C | acetyl radical (C[C]=O) + [CH2]C=CCc1ccccc1 | 288.4 |

CC(=O)Oc1ccncc1C#N

| bond | radicals formed | enthalpy of homolysis (kJ/mol) |
| --- | --- | --- |
| C-C | CC(=O)Oc1[c]cncc1 + [C]#N | 556.4 |
| C-H | CC(=O)Oc1[c]cncc1C#N + hydrogen atom ([H]) | 484.9 |
| C-H | CC(=O)Oc1ccn[c]c1C#N + hydrogen atom ([H]) | 455.7 |
| C-H | CC(=O)Oc1c[c]ncc1C#N + hydrogen atom ([H]) | 453.1 |
| C-O | CC([O])=O + N#Cc1[c]ccnc1 | 422.6 |
| C-H | [CH2]C(=O)Oc1ccncc1C#N + hydrogen atom ([H]) | 413.9 |
| C-C | methyl radical ([CH3]) + N#Cc1cnccc1O[C]=O | 403.2 |
| C-O | acetyl radical (C[C]=O) + N#Cc1cnccc1[O] | 346.5 |

CNC1CCCCCCC1

| bond | radicals formed | enthalpy of homolysis (kJ/mol) |
| --- | --- | --- |
| C-H | CNC1CCC[CH]CCC1 + hydrogen atom ([H]) | 398.7 |
| C-H | CNC1C[CH]CCCCC1 + hydrogen atom ([H]) | 397.8 |
| C-H | CNC1[CH]CCCCCC1 + hydrogen atom ([H]) | 396.9 |
| N-H | C[N]C1CCCCCCC1 + hydrogen atom ([H]) | 394.7 |
| C-H | CNC1CC[CH]CCCC1 + hydrogen atom ([H]) | 394.1 |
| C-H | [CH2]NC1CCCCCCC1 + hydrogen atom ([H]) | 385.6 |
| C-H | CN[C]1CCCCCCC1 + hydrogen atom ([H]) | 368.7 |
| C-N | methyl radical ([CH3]) + [NH]C1CCCCCCC1 | 339.4 |
| C-N | C[NH] + [CH]1CCCCCCC1 | 332.5 |